Conformers, calculated (gas phase, atoms numbered as in the SMILES, hydrogens last, ±0.1 kcal/mol)

C[C@@]1(C=O)C[C@@H]1[C@@H](SCc1cnno1)C(=O)O

{"conformer": "1", "shape": "C1-C2-C3-O4 172°; C5-C6-C7-S8 92°; C6-C7-S8-C9 -149°; C7-S8-C9-C10 67°; S8-C9-C10-C11 -96°", "energy_above_the_lowest_kcal_per_mol": 0.00}
{"conformer": "2", "shape": "C1-C2-C3-O4 170°; C5-C6-C7-S8 71°; C6-C7-S8-C9 69°; C7-S8-C9-C10 -63°; S8-C9-C10-C11 124°", "energy_above_the_lowest_kcal_per_mol": 0.51}
{"conformer": "3", "shape": "C1-C2-C3-O4 172°; C5-C6-C7-S8 98°; C6-C7-S8-C9 -153°; C7-S8-C9-C10 77°; S8-C9-C10-C11 104°", "energy_above_the_lowest_kcal_per_mol": 1.25}
{"conformer": "4", "shape": "C1-C2-C3-O4 173°; C5-C6-C7-S8 99°; C6-C7-S8-C9 -154°; C7-S8-C9-C10 78°; S8-C9-C10-C11 108°", "energy_above_the_lowest_kcal_per_mol": 1.26}
{"conformer": "5", "shape": "C1-C2-C3-O4 171°; C5-C6-C7-S8 93°; C6-C7-S8-C9 -160°; C7-S8-C9-C10 161°; S8-C9-C10-C11 -25°", "energy_above_the_lowest_kcal_per_mol": 2.51}

C[C@@]1(C=O)C[C@H]1[C@@H](SCc1cnno1)C(=O)O

{"conformer": "1", "shape": "C1-C2-C3-O4 178°; C5-C6-C7-S8 152°; C6-C7-S8-C9 -167°; C7-S8-C9-C10 60°; S8-C9-C10-C11 -102°", "energy_above_the_lowest_kcal_per_mol": 0.00}
{"conformer": "2", "shape": "C1-C2-C3-O4 178°; C5-C6-C7-S8 153°; C6-C7-S8-C9 -163°; C7-S8-C9-C10 78°; S8-C9-C10-C11 103°", "energy_above_the_lowest_kcal_per_mol": 1.03}
{"conformer": "3", "shape": "C1-C2-C3-O4 177°; C5-C6-C7-S8 152°; C6-C7-S8-C9 180°; C7-S8-C9-C10 -96°; S8-C9-C10-C11 107°", "energy_above_the_lowest_kcal_per_mol": 2.59}
{"conformer": "4", "shape": "C1-C2-C3-O4 -179°; C5-C6-C7-S8 147°; C6-C7-S8-C9 53°; C7-S8-C9-C10 161°; S8-C9-C10-C11 -29°", "energy_above_the_lowest_kcal_per_mol": 3.37}
{"conformer": "5", "shape": "C1-C2-C3-O4 178°; C5-C6-C7-S8 -2°; C6-C7-S8-C9 -172°; C7-S8-C9-C10 65°; S8-C9-C10-C11 24°", "energy_above_the_lowest_kcal_per_mol": 5.25}

C[C@@]1(C=O)C[C@H]1[C@H](SCc1cnno1)C(=O)O

{"conformer": "1", "shape": "C1-C2-C3-O4 178°; C5-C6-C7-S8 -89°; C6-C7-S8-C9 172°; C7-S8-C9-C10 -61°; S8-C9-C10-C11 100°", "energy_above_the_lowest_kcal_per_mol": 0.00}
{"conformer": "2", "shape": "C1-C2-C3-O4 1°; C5-C6-C7-S8 -85°; C6-C7-S8-C9 178°; C7-S8-C9-C10 87°; S8-C9-C10-C11 11°", "energy_above_the_lowest_kcal_per_mol": 1.42}
{"conformer": "3", "shape": "C1-C2-C3-O4 175°; C5-C6-C7-S8 -97°; C6-C7-S8-C9 73°; C7-S8-C9-C10 63°; S8-C9-C10-C11 62°", "energy_above_the_lowest_kcal_per_mol": 2.86}
{"conformer": "4", "shape": "C1-C2-C3-O4 2°; C5-C6-C7-S8 -88°; C6-C7-S8-C9 159°; C7-S8-C9-C10 -176°; S8-C9-C10-C11 104°", "energy_above_the_lowest_kcal_per_mol": 3.35}
{"conformer": "5", "shape": "C1-C2-C3-O4 177°; C5-C6-C7-S8 136°; C6-C7-S8-C9 178°; C7-S8-C9-C10 -61°; S8-C9-C10-C11 -97°", "energy_above_the_lowest_kcal_per_mol": 4.01}

CCO[C@@]12CCCO[C@@]1(C)OCC[C@H]2NC(=O)c1cnc[nH]1

{"conformer": "1", "shape": "C1-C2-O3-C4 -173°; C2-O3-C4-C5 -105°; C13-C14-N15-C16 -127°; C14-N15-C16-O17 8°; N15-C16-C18-C19 3°; O3 on C4 axial; C14 on C4 equatorial; C10 on C9 axial; O11 on C9 equatorial; O3 on C4 axial; C5 on C4 equatorial; O8 on C9 equatorial; C10 on C9 axial; N15 on C14 equatorial", "energy_above_the_lowest_kcal_per_mol": 0.00}
{"conformer": "2", "shape": "C1-C2-O3-C4 171°; C2-O3-C4-C5 -133°; C13-C14-N15-C16 -129°; C14-N15-C16-O17 10°; N15-C16-C18-C19 1°; O3 on C4 axial; C14 on C4 equatorial; C10 on C9 axial; O11 on C9 equatorial; O3 on C4 axial; C5 on C4 equatorial; O8 on C9 equatorial; C10 on C9 axial; N15 on C14 equatorial", "energy_above_the_lowest_kcal_per_mol": 0.07}
{"conformer": "3", "shape": "C1-C2-O3-C4 -158°; C2-O3-C4-C5 60°; C13-C14-N15-C16 -141°; C14-N15-C16-O17 1°; N15-C16-C18-C19 3°; O3 on C4 axial; C14 on C4 equatorial; C10 on C9 axial; O11 on C9 equatorial; O3 on C4 axial; C5 on C4 equatorial; O8 on C9 equatorial; C10 on C9 axial; N15 on C14 equatorial", "energy_above_the_lowest_kcal_per_mol": 2.29}
{"conformer": "4", "shape": "C1-C2-O3-C4 -172°; C2-O3-C4-C5 -106°; C13-C14-N15-C16 -139°; C14-N15-C16-O17 9°; N15-C16-C18-C19 161°; O3 on C4 axial; C14 on C4 equatorial; C10 on C9 axial; O11 on C9 equatorial; O3 on C4 axial; C5 on C4 equatorial; O8 on C9 equatorial; C10 on C9 axial; N15 on C14 equatorial", "energy_above_the_lowest_kcal_per_mol": 4.93}
{"conformer": "5", "shape": "C1-C2-O3-C4 179°; C2-O3-C4-C5 -151°; C13-C14-N15-C16 48°; C14-N15-C16-O17 -13°; N15-C16-C18-C19 -3°; O3 on C4 axial; C14 on C4 equatorial; C10 on C9 axial; O11 on C9 equatorial; O3 on C4 axial; C5 on C4 equatorial; O8 on C9 equatorial; C10 on C9 axial; N15 on C14 equatorial", "energy_above_the_lowest_kcal_per_mol": 6.34}